# Geometry of C#CC/C=C\C(=O)CCCO, C9H12O2, calculated (gas phase, Å, at the energy minimum)

23
C#CC/C=C\C(=O)CCCO
H -2.44 -0.20 -2.23
H 0.99 0.67 2.04
H 1.65 -1.85 3.04
H 2.85 -0.28 0.72
H 2.85 -0.56 3.14
H 3.11 -1.97 1.12
H 0.49 -2.20 0.78
C 2.37 -1.17 1.13
H -0.87 -1.76 -1.39
H 1.52 -2.11 -0.62
C -1.63 1.66 -1.36
C 1.98 -0.91 2.58
C 1.19 -1.55 0.25
H -4.75 3.27 -2.62
C -1.63 0.18 -1.61
H -1.50 1.85 -0.29
C -2.85 2.30 -1.85
C -3.86 2.81 -2.26
C -0.74 -0.71 -1.15
H -0.75 2.11 -1.83
O 0.70 0.79 -0.02
O 0.89 -0.01 2.72
C 0.40 -0.37 -0.28

Rotational constants (GHz): 2.782, 0.442, 0.406